## Reaction enthalpies from bond strengths (calculated, isolated molecules, 298.15 K, bond dissociation enthalpies in kJ/mol, machine-learned potential, ±2 kJ/mol)

CC#Cc1cnn[nH]1 + methane (C) → ethane (CC) + C#Cc1cnn[nH]1: ΔH 34.4 kJ/mol
  broken: C-C in CC#Cc1cnn[nH]1 518.9, C-H in methane (C) 438.0
  formed: C-C in ethane (CC) 376.5, C-H in C#Cc1cnn[nH]1 546.0

CC(=O)CNC(=O)C(N)Br + hydrogen sulfide (S) → CC(=O)CS + NC(=O)C(N)Br: ΔH 9.8 kJ/mol
  broken: C-N in CC(=O)CNC(=O)C(N)Br 387.9, S-H in hydrogen sulfide (S) 380.5
  formed: C-S in CC(=O)CS 285.9, N-H in NC(=O)C(N)Br 472.7

COC(=O)CC(C)CCl + water (O) → CC(CCl)CC(=O)OO + methane (C): ΔH 234.7 kJ/mol
  broken: O-C in COC(=O)CC(C)CCl 370.0, O-H in water (O) 496.4
  formed: O-O in CC(CCl)CC(=O)OO 193.7, C-H in methane (C) 438.0